Proton affinities of CC(=O)ON1CCN(CO)CC1, calculated (gas phase, 298.15 K, ±2 kJ/mol)

ion formed: atom, proton affinity (kJ/mol)
CC(=O)O[NH+]1CCN(CO)CC1: N, 945
CC(=O)ON1CC[NH+](CO)CC1: N, 936
CC(=[OH+])ON1CCN(CO)CC1: O, 882